# Geometry, calculated (gas phase, Å, at the energy minimum)

## CCCSC(C)=O, C5H10OS

Rotational constants (GHz): 4.392, 1.179, 1.012

17
C5H10OS
H 2.2567 0.5593 1.9210
H -0.7657 0.0571 2.0537
H 1.2944 -0.8125 -0.0286
H 1.4700 -0.5287 3.0626
C 0.3839 -0.9523 0.5528
O 0.4807 0.7366 -1.7212
H 0.4574 -1.8948 1.0955
C 0.1620 0.2148 1.5015
S -0.9640 -1.1740 -0.6252
H -0.9825 0.3109 -3.8685
C -1.5183 0.2136 -2.9276
C 1.3307 0.3718 2.4640
H 0.0379 1.1235 0.9128
C -0.5191 0.0661 -1.8104
H 1.1673 1.2046 3.1456
H -2.0833 1.1292 -2.7580
H -2.2082 -0.6252 -2.9700

## O=C(C[N+](=O)[O-])NCc1ccc(Cl)cc1, C9H9ClN2O3

Rotational constants (GHz): 1.325, 0.200, 0.195

24
C9H9ClN2O3
O 1.7212 3.1558 -1.0530
H 2.9609 1.4337 0.3398
C -0.4366 -1.7365 0.5440
H -2.3810 -0.1722 -1.7447
Cl -0.9480 -4.7873 -1.9738
C -1.1598 -0.7080 -0.0635
H 0.2019 1.8512 -0.5141
N 0.0182 1.4150 0.3754
C 1.0266 1.3362 1.2604
C -1.2110 0.6586 0.5691
N 2.1119 3.3139 0.1002
H -1.3637 0.5744 1.6427
H 0.1875 -3.7934 0.4257
C -1.7496 -2.2131 -1.8662
H 0.0712 -1.5459 1.4800
H -2.0296 1.2388 0.1475
O 2.3391 4.3890 0.6205
C -1.8114 -0.9593 -1.2672
H -2.2575 -2.4112 -2.7982
C 2.3140 2.0870 0.9206
H 2.7875 2.3887 1.8456
C -1.0252 -3.2189 -1.2445
O 0.9988 0.6960 2.2958
C -0.3654 -2.9926 -0.0422